# Enthalpies of isomers of C9H17N (calculated, gas phase, 298.15 K, ±0.009 eV)

isomer	ΔH relative to the lowest isomer listed (eV)
C1CC[C@H]2CCN[C@H]2CC1	0.000
C1CC[C@H]2CCN[C@@H]2CC1	0.050